Computed electron affinities of radicals (isolated molecules, 298.15 K, machine-learned potential, ±0.6 kcal/mol):

radical	anion	electron affinity (kcal/mol)
O=C[C](Cc1ccco1)c1ccco1	O=C[C-](Cc1ccco1)c1ccco1	47.3
O=C[C](Cl)CCCl	O=C[C-](Cl)CCCl	53.6
O=C[C](Cc1cccs1)c1ccc([N+](=O)[O-])cc1	O=C[C-](Cc1cccs1)c1ccc([N+](=O)[O-])cc1	68.8
O=C[C](COC(F)(F)F)c1ccncc1	O=C[C-](COC(F)(F)F)c1ccncc1	70.9
O=C[C](Cc1ccncc1)C(F)(F)F	O=C[C-](Cc1ccncc1)C(F)(F)F	71.2
O=C[C](Cc1ccc(F)cc1)C(=O)O	O=C[C-](Cc1ccc(F)cc1)C(=O)O	77.5
[O]C(=O)C(C=O)Cc1ccc(F)cc1	O=CC(Cc1ccc(F)cc1)C(=O)[O-]	96.8